Acidities of CS(=O)(=O)C=CC(=O)CS(C)(=O)=O (computed, gas phase, 298.15 K, from a machine-learned potential, ±2 kJ/mol):

ion formed	atom	deprotonation enthalpy (kJ/mol)
CS(=O)(=O)C=CC(=O)[CH-]S(C)(=O)=O	C	1365.6
[CH2-]S(=O)(=O)C=CC(=O)CS(C)(=O)=O	C	1459.3
[CH2-]S(=O)(=O)CC(=O)C=CS(C)(=O)=O	C	1462.2